Calculated positions (Å) and forces (eV/Å, ±0.009), a distorted molecule. Atoms in the order of the SMILES, hydrogens last

## C[Si](C)(C)/C=C/C=C\S(C)(=O)=O

Energy above the relaxed shape: 5.769 eV

atom x y z Fx Fy Fz
C1 -1.895 1.253 -2.512 2.257 -1.215 -10.011
Si2 -0.623 -0.002 -2.223 0.409 -0.105 5.191
C3 -1.559 -1.523 -1.118 10.889 -5.140 -12.568
C4 0.407 -0.504 -3.593 -0.118 -3.212 1.060
C5 0.612 0.747 -0.846 0.029 3.795 -5.710
C6 0.786 0.366 0.365 -2.040 -4.105 1.346
C7 1.669 0.915 1.303 0.457 4.553 -5.531
C8 1.821 0.696 2.525 0.477 -1.776 5.882
S9 1.088 -0.702 3.377 2.580 2.356 0.494
C10 -0.365 -0.151 4.013 -2.528 2.260 -6.346
O11 1.845 -0.798 4.572 1.519 -1.036 1.126
O12 0.991 -1.741 2.440 -0.705 -1.737 -0.831
H13 -2.606 0.692 -3.386 1.361 1.404 2.450
H14 -2.427 1.572 -1.783 -3.511 2.074 4.735
H15 -1.488 2.143 -3.220 -0.792 -1.720 1.939
H16 -0.589 -2.145 -1.023 -2.105 0.763 1.056
H17 -1.985 -1.840 -2.080 -0.867 -0.603 0.797
H18 -2.060 -1.080 -0.544 -7.150 5.653 8.996
H19 -0.163 -0.961 -4.349 -1.168 -1.152 -0.894
H20 0.852 0.197 -4.161 2.003 2.859 -1.203
H21 1.132 -1.284 -3.254 -0.376 0.764 -0.246
H22 1.183 1.747 -1.180 -0.919 -2.011 0.578
H23 0.157 -0.552 0.522 0.971 0.801 0.953
H24 2.145 1.882 0.850 -0.367 -1.818 0.892
H25 2.512 1.245 3.143 -0.063 0.069 0.207
H26 -0.948 0.251 3.025 0.329 -1.922 1.829
H27 -0.330 0.811 4.344 1.052 2.219 2.173
H28 -0.823 -0.848 4.583 -1.620 -2.019 1.634